Calculated reaction enthalpies from bond strengths (gas phase, 298.15 K, bond dissociation enthalpies in kJ/mol, ±1.8 kJ/mol)

OC1CCOC1 + C → CC1CC(O)CO1 + [H][H]
Broken: C-H in OC1CCOC1 390.7, C-H in C 438.0
Formed: C-C in CC1CC(O)CO1 359.7, H-H in [H][H] 435.4
ΔH = 828.7 - 795.1 = 33.6 kJ/mol